**Computed geometry and vibrations (gas phase, Å, at the energy minimum)**

**C[S@@](=O)CNC(=O)[C@H](N)[Si](C)(C)C, C7H18N2O2SSi**

31
C[S@@](=O)CNC(=O)[C@H](N)[Si](C)(C)C
H -0.5494 1.7685 -0.6506
H -3.3168 -1.5416 1.0545
H 0.4646 -3.5163 0.9943
C 0.5010 -2.6577 1.6660
C -0.4896 -0.7270 -0.4941
H 1.4831 -2.1962 1.5675
H 0.1364 0.4490 2.5480
H -2.5163 -0.5377 -0.8189
H 0.3867 -3.0250 2.6871
H -1.5607 0.7545 2.1693
H -2.5566 -3.0041 0.4105
H 2.3404 2.0829 0.0046
H -2.6929 -2.7639 2.1485
O 1.8356 -0.2274 -0.2118
H -0.1504 -1.5704 -1.1065
C 1.4149 2.5186 -0.3680
H 1.5175 1.0391 -2.7849
Si -0.8280 -1.4258 1.2535
C 2.3052 1.7879 -2.8264
H 1.1062 3.3538 0.2587
N -1.6661 -0.0349 -1.0275
N 0.4022 1.5200 -0.4256
C -2.5040 -2.2546 1.2020
H 3.2096 1.4235 -2.3430
C 0.6998 0.1965 -0.3820
C -0.8479 -0.0142 2.4702
H 2.5026 2.0684 -3.8576
O 0.3881 3.5705 -2.5638
S 1.7317 3.2720 -2.0035
H -1.6154 0.0586 -2.0337
H -1.1315 -0.3671 3.4631

Harmonic vibrations (cm^-1): 27, 36, 38, 58, 84, 121, 149, 155, 164, 173, 185, 198, 210, 218, 226, 236, 268, 271, 279, 319, 341, 354, 508, 526, 572, 636, 645, 666, 683, 693, 700, 710, 714, 739, 772, 800, 830, 866, 872, 877, 885, 950, 956, 1016, 1091, 1102, 1106, 1159, 1233, 1264, 1286, 1290, 1293, 1297, 1315, 1329, 1337, 1442, 1448, 1456, 1459, 1462, 1467, 1472, 1473, 1479, 1549, 1671, 1718, 3007, 3025, 3028, 3030, 3050, 3069, 3106, 3108, 3111, 3112, 3116, 3127, 3140, 3158, 3162, 3508, 3586, 3597
Zero-point energy: 670 kJ/mol
Entropy at 298.15 K (vibrations below 60 cm^-1 counted as 60): 572.5 J/(mol K)
Rotational constants (GHz): 1.305, 0.297, 0.284

**C[S@@](=O)CNC(=O)[C@H](N)c1ccc(C#N)cc1, C11H13N3O2S**

30
C[S@@](=O)CNC(=O)[C@H](N)c1ccc(C#N)cc1
H -0.7051 -1.6404 -1.0252
N 1.2271 0.3446 6.4887
H -2.8726 0.2857 -1.6527
H 2.3378 -1.5852 -0.6234
C 1.0351 -0.0316 -0.3901
C 1.1506 1.3580 3.1328
H 1.1294 -1.9532 3.8822
O -0.2389 -0.7586 -3.5280
N -1.2058 -0.7626 -1.0044
H -1.6462 1.3686 -4.9505
H -2.9812 -1.4972 -1.7770
H 1.1709 2.3212 3.6211
H 1.3666 -1.3188 -1.9217
S -1.7148 -0.5837 -3.6451
H 1.0611 -2.1014 1.4089
C 1.0983 0.0217 1.1210
O -0.7455 1.4665 -0.9954
C 1.0942 -1.1370 1.8940
H 1.1121 2.1660 1.1495
C -0.3848 0.3161 -0.8370
C -2.3309 -0.6321 -1.8623
C 1.1946 0.2770 5.3329
H -3.0915 1.3273 -3.9104
H -1.4971 1.7475 -3.1983
C 1.1562 0.1914 3.9014
N 1.3976 -1.3435 -0.9075
H 1.6465 0.7847 -0.7841
C 1.1241 1.2672 1.7508
C -2.0155 1.1580 -3.9500
C 1.1276 -1.0564 3.2800

Harmonic vibrations (cm^-1): 29, 34, 39, 60, 79, 105, 132, 148, 193, 219, 239, 249, 287, 306, 328, 344, 349, 397, 408, 449, 457, 508, 545, 555, 567, 604, 641, 659, 690, 703, 728, 740, 796, 823, 848, 860, 881, 945, 956, 962, 984, 999, 1025, 1040, 1089, 1105, 1132, 1136, 1182, 1199, 1219, 1227, 1247, 1274, 1299, 1319, 1333, 1336, 1364, 1380, 1442, 1459, 1467, 1474, 1544, 1551, 1613, 1651, 1660, 1759, 2280, 3031, 3042, 3096, 3145, 3170, 3170, 3191, 3200, 3211, 3214, 3480, 3552, 3579
Zero-point energy: 614 kJ/mol
Entropy at 298.15 K (vibrations below 60 cm^-1 counted as 60): 548.7 J/(mol K)
Rotational constants (GHz): 1.318, 0.175, 0.170

**C[S@@](=O)CNC(=O)[C@H](N)c1ccco1, C8H12N2O3S**

26
C[S@@](=O)CNC(=O)[C@H](N)c1ccco1
H -1.7461 -2.0798 -1.5031
C 0.1624 2.2623 -0.8929
S 1.9504 2.2384 -0.7594
C 0.4226 -0.9998 -1.1487
H 0.3948 -2.5504 0.3440
C 2.2243 0.5870 -1.4876
C -0.5502 0.4800 2.6011
N 1.5836 -0.4362 -0.7173
H 1.8493 0.5687 -2.5082
C -1.8837 0.4204 2.3770
O 2.2632 2.0690 0.6845
H 0.0688 1.0330 3.2820
H -0.1597 3.2241 -0.5023
C -0.3222 -1.8603 -0.1059
H -0.1301 2.1537 -1.9358
C -2.0737 -0.5172 1.3067
N -1.4144 -2.6025 -0.6993
O 0.1084 -0.3585 1.7514
H 1.7599 -0.4192 0.2777
H -1.0661 -3.4760 -1.0683
H 3.3060 0.4645 -1.4761
H -0.2516 1.4610 -0.2833
H -2.6410 0.9692 2.9073
H -2.9957 -0.8392 0.8588
C -0.8369 -0.9532 0.9680
O -0.0225 -0.8390 -2.2703

Harmonic vibrations (cm^-1): 32, 39, 62, 77, 82, 104, 122, 181, 211, 220, 249, 285, 310, 344, 353, 369, 472, 560, 582, 606, 635, 642, 660, 697, 738, 751, 820, 833, 857, 884, 899, 929, 942, 951, 975, 1016, 1021, 1095, 1098, 1105, 1129, 1166, 1215, 1222, 1241, 1251, 1280, 1305, 1318, 1339, 1402, 1435, 1444, 1454, 1474, 1547, 1558, 1640, 1682, 1748, 3046, 3057, 3076, 3150, 3154, 3159, 3262, 3280, 3298, 3495, 3569, 3586
Zero-point energy: 537 kJ/mol
Entropy at 298.15 K (vibrations below 60 cm^-1 counted as 60): 510.7 J/(mol K)
Rotational constants (GHz): 0.849, 0.540, 0.392

**CS[C@@H](N)C(=O)NC[C@H]1CO1, C6H12N2O2S**

23
CS[C@@H](N)C(=O)NC[C@H]1CO1
H -2.4607 -2.1399 -1.7403
N -0.9905 -0.3058 0.7464
H 0.0483 -0.3079 -1.7081
H 0.5964 2.9921 0.0733
H -0.3946 -0.8821 1.3189
H -2.7995 -0.1107 -0.2234
H -0.4976 -1.3918 -3.0875
S 1.7186 0.1620 1.9534
H 2.6349 0.4695 -0.2260
C 0.5863 1.4575 1.3717
H -2.5848 -1.6134 0.6846
H 0.1383 1.8180 2.3065
H 1.6938 -1.0550 -0.1391
C -0.5896 0.9586 0.5203
C -1.6640 -1.6026 -1.2364
N 1.2775 2.4742 0.6160
C -0.5230 -1.1681 -2.0296
C 2.3926 -0.4010 0.3783
H 1.7750 3.1031 1.2287
O -1.1384 1.7130 -0.2694
H 3.3009 -0.9528 0.6056
C -2.0901 -0.8982 0.0278
O -0.4298 -2.3187 -1.1718

Harmonic vibrations (cm^-1): 49, 62, 83, 106, 111, 179, 192, 218, 265, 277, 318, 360, 374, 430, 462, 503, 614, 671, 722, 746, 775, 785, 846, 885, 892, 953, 989, 994, 1004, 1068, 1101, 1121, 1149, 1167, 1178, 1213, 1259, 1283, 1295, 1318, 1351, 1363, 1404, 1445, 1475, 1479, 1504, 1541, 1574, 1621, 1736, 2986, 3048, 3063, 3118, 3125, 3134, 3144, 3155, 3222, 3503, 3590, 3610
Zero-point energy: 498 kJ/mol
Entropy at 298.15 K (vibrations below 60 cm^-1 counted as 60): 460.8 J/(mol K)
Rotational constants (GHz): 1.418, 0.688, 0.579

**CS[C@@H](N)C(=O)NCC=O, C5H10N2O2S**

20
CS[C@@H](N)C(=O)NCC=O
C -1.3907 -0.1250 2.0100
C 1.7191 1.1730 -1.0862
H 2.2119 2.0927 -1.3914
O 0.3385 1.5442 2.0087
C -0.3678 0.7963 2.6347
H 0.7823 -1.3540 -3.0727
H -1.1838 -1.1371 2.3595
H 1.5683 1.1812 -0.0107
H -1.4064 -0.6072 -1.9744
H 2.3359 0.3275 -1.3828
C -0.3831 -0.5912 -1.5945
H -2.3755 0.1549 2.3888
H 1.1277 -1.9259 -1.5545
N -1.3945 -0.1182 0.5743
H -1.7491 0.6994 0.1054
N 0.3916 -1.6419 -2.1880
H -0.3144 0.7493 3.7368
C -0.4169 -0.8015 -0.0845
S 0.1426 1.1272 -1.9587
O 0.3642 -1.5439 0.4801

Harmonic vibrations (cm^-1): 37, 59, 80, 120, 140, 158, 173, 214, 274, 279, 296, 348, 387, 475, 514, 598, 663, 723, 754, 781, 801, 844, 883, 924, 982, 997, 1098, 1119, 1150, 1212, 1258, 1280, 1304, 1360, 1380, 1396, 1408, 1444, 1477, 1492, 1556, 1627, 1756, 1795, 2938, 3053, 3054, 3055, 3106, 3144, 3163, 3514, 3611, 3618
Zero-point energy: 418 kJ/mol
Entropy at 298.15 K (vibrations below 60 cm^-1 counted as 60): 451.7 J/(mol K)
Rotational constants (GHz): 1.686, 0.851, 0.698